Relaxed molecules, calculated positions (Å). Atoms in no particular order

| atom | x (Å) | y (Å) | z (Å) |
| --- | --- | --- | --- |
| H1 | 2.09 | -0.84 | -0.23 |
| H2 | -1.43 | 2.92 | 0.89 |
| H3 | -0.54 | 2.20 | -1.66 |
| O4 | -0.28 | 0.00 | -1.32 |
| Cl5 | -0.92 | -2.62 | 0.92 |
| C6 | 0.17 | 0.06 | -0.18 |
| H7 | 0.71 | 1.66 | 1.09 |
| C8 | -1.18 | 2.16 | 0.15 |
| O9 | 0.47 | -2.64 | -1.34 |
| C10 | -0.21 | 1.16 | 0.76 |
| H11 | 1.30 | -3.15 | 0.40 |
| H12 | 1.33 | -0.88 | 1.37 |
| C13 | 1.14 | -0.99 | 0.30 |
| H14 | -0.64 | 0.69 | 1.65 |
| C15 | 0.64 | -2.39 | -0.01 |
| H16 | 0.07 | -1.85 | -1.73 |
| O17 | -0.61 | 2.84 | -0.94 |
| H18 | -2.10 | 1.65 | -0.14 |

Bonds of each atom but hydrogen, with their lengths:
O4: C6 1.23
Cl5: C15 1.83
C6: O4 1.23, C10 1.50, C13 1.51
C8: H2 1.09, C10 1.52, O17 1.41, H18 1.09
O9: C15 1.36, H16 0.97
C10: C6 1.50, H7 1.10, C8 1.52, H14 1.09
C13: H1 1.10, C6 1.51, H12 1.09, C15 1.52
C15: Cl5 1.83, O9 1.36, H11 1.09, C13 1.52
O17: H3 0.97, C8 1.41

Double bond: O4=C6

SMILES: O=C(CCO)C[C@H](O)Cl

Atoms in the order of the SMILES: O4, C6, C10, C8, O17, C13, C15, O9, Cl5


| atom | x (Å) | y (Å) | z (Å) |
| --- | --- | --- | --- |
| O1 | 1.98 | -1.19 | -0.01 |
| C2 | -0.24 | -1.86 | -1.29 |
| H3 | -0.48 | 1.16 | -3.84 |
| H4 | -1.52 | 1.66 | 0.52 |
| C5 | -0.69 | 1.25 | 1.09 |
| H6 | 0.07 | -2.90 | -1.33 |
| H7 | -0.58 | 1.82 | 2.02 |
| S8 | 1.29 | -0.90 | -1.28 |
| H9 | -0.27 | -0.04 | 3.30 |
| C10 | 0.49 | 0.72 | -1.07 |
| H11 | -0.78 | -1.64 | -0.37 |
| H12 | 1.44 | 0.96 | 0.80 |
| C13 | -0.23 | -0.66 | 2.40 |
| H14 | 0.80 | -0.79 | 2.08 |
| H15 | -0.66 | -1.63 | 2.62 |
| O16 | -0.11 | 0.55 | -3.20 |
| O17 | -1.03 | -0.09 | 1.37 |
| C18 | 0.60 | 1.39 | 0.27 |
| N19 | -0.07 | 1.34 | -2.03 |
| H20 | -0.81 | -1.58 | -2.17 |
| H21 | 0.79 | 2.45 | 0.11 |

Bonds of each atom but hydrogen, with their lengths:
O1: S8 1.47
C2: H6 1.09, S8 1.81, H11 1.09, H20 1.09
C5: H4 1.09, H7 1.10, O17 1.41, C18 1.53
S8: O1 1.47, C2 1.81, C10 1.82
C10: S8 1.82, C18 1.50, N19 1.27
C13: H9 1.09, H14 1.09, H15 1.08, O17 1.42
O16: H3 0.96, N19 1.41
O17: C5 1.41, C13 1.42
C18: C5 1.53, C10 1.50, H12 1.08, H21 1.09
N19: C10 1.27, O16 1.41

Double bonds: O1=S8, C10=N19

SMILES: COCC/C(=N/O)[S@](C)=O

Atoms in the order of the SMILES: C13, O17, C5, C18, C10, N19, O16, S8, C2, O1


| atom | x (Å) | y (Å) | z (Å) |
| --- | --- | --- | --- |
| H1 | -2.52 | 1.19 | -3.45 |
| H2 | 1.97 | -0.58 | 1.52 |
| H3 | -1.54 | 1.10 | -0.27 |
| O4 | -2.09 | 1.08 | -2.59 |
| C5 | -0.19 | 0.09 | -1.59 |
| C6 | 0.99 | -0.63 | -1.72 |
| C7 | 1.75 | -0.89 | -0.59 |
| H8 | 0.41 | -1.56 | 2.57 |
| C9 | -0.62 | 0.55 | -0.35 |
| C10 | 0.13 | 0.28 | 0.80 |
| H11 | 2.68 | -1.43 | -0.67 |
| C12 | -0.34 | 0.76 | 2.11 |
| C13 | -0.29 | 0.07 | 3.25 |
| H14 | 1.29 | -0.98 | -2.69 |
| C15 | -0.98 | 0.36 | -2.82 |
| H16 | -0.67 | 0.48 | 4.18 |
| O17 | 0.18 | -1.18 | 3.43 |
| C18 | 1.33 | -0.43 | 0.66 |
| H19 | -0.82 | 1.73 | 2.14 |
| O20 | -0.67 | -0.02 | -3.93 |

Bonds of each atom but hydrogen, with their lengths:
O4: H1 0.97, C15 1.34
C5: C6 1.39, C9 1.39, C15 1.49
C6: C5 1.39, C7 1.39, H14 1.07
C7: C6 1.39, H11 1.08, C18 1.40
C9: H3 1.07, C5 1.39, C10 1.40
C10: C9 1.40, C12 1.47, C18 1.40
C12: C10 1.47, C13 1.33, H19 1.08
C13: C12 1.33, H16 1.09, O17 1.35
C15: O4 1.34, C5 1.49, O20 1.21
O17: H8 0.97, C13 1.35
C18: H2 1.08, C7 1.40, C10 1.40
O20: C15 1.21

Double bonds: C12=C13, C15=O20
Aromatic bonds: C5:C6, C5:C9, C6:C7, C7:C18, C9:C10, C10:C18

SMILES: O=C(O)c1cccc(/C=C\O)c1

Atoms in the order of the SMILES: O20, C15, O4, C5, C6, C7, C18, C10, C12, C13, O17, C9